Bond strengths, computed (isolated molecules, 298.15 K, ±2 kJ/mol)

**CC(=O)Oc1cnc(N)nc1**

bond: radicals formed | bond dissociation enthalpy (kJ/mol)
C-C: [CH3] + Nc1ncc(O[C]=O)cn1 | 396.0
C-O: C[C]=O + Nc1ncc([O])cn1 | 300.7
C-O: CC([O])=O + Nc1nc[c]cn1 | 419.2
C-N: CC(=O)Oc1cn[c]nc1 + [NH2] | 465.8
C-H: [CH2]C(=O)Oc1cnc(N)nc1 + [H] | 412.0
C-H: CC(=O)Oc1[c]nc(N)nc1 + [H] | 448.9
N-H: CC(=O)Oc1cnc([NH])nc1 + [H] | 429.5

**COC(=O)C(C)CC(C)C**

C-O: [CH3] + CC(C)CC(C)C([O])=O | 365.7
C-O: C[O] + CC(C)CC(C)[C]=O | 419.2
C-C: CO[C]=O + C[CH]CC(C)C | 385.9
C-C: COC(=O)[CH]CC(C)C + [CH3] | 348.7
C-C: C[CH]C(=O)OC + [CH2]C(C)C | 344.0
C-C: [CH2]C(C)C(=O)OC + C[CH]C | 369.8
C-C: C[CH]CC(C)C(=O)OC + [CH3] | 370.0
C-H: [CH2]OC(=O)C(C)CC(C)C + [H] | 415.7
C-H: COC(=O)[C](C)CC(C)C + [H] | 377.2
C-H: [CH2]C(CC(C)C)C(=O)OC + [H] | 428.1
C-H: COC(=O)C(C)[CH]C(C)C + [H] | 419.8
C-H: COC(=O)C(C)C[C](C)C + [H] | 404.8
C-H: [CH2]C(C)CC(C)C(=O)OC + [H] | 426.8

**COC(=O)CC(C)CS(C)(=O)=O**

C-O: [CH3] + CC(CC([O])=O)CS(C)(=O)=O | 374.7
C-O: C[O] + CC(C[C]=O)CS(C)(=O)=O | 425.0
C-C: CO[C]=O + [CH2]C(C)CS(C)(=O)=O | 401.7
C-C: [CH2]C(=O)OC + C[CH]CS(C)(=O)=O | 351.9
C-C: COC(=O)C[CH]CS(C)(=O)=O + [CH3] | 362.4
C-C: C[CH]CC(=O)OC + [CH2]S(C)(=O)=O | 388.6
C-S: [CH2]C(C)CC(=O)OC + C[S](=O)=O | 307.5
C-S: COC(=O)CC(C)C[S](=O)=O + [CH3] | 302.2
C-H: [CH2]OC(=O)CC(C)CS(C)(=O)=O + [H] | 418.0
C-H: COC(=O)[CH]C(C)CS(C)(=O)=O + [H] | 396.0
C-H: COC(=O)C[C](C)CS(C)(=O)=O + [H] | 401.9
C-H: [CH2]C(CC(=O)OC)CS(C)(=O)=O + [H] | 427.9
C-H: COC(=O)CC(C)[CH]S(C)(=O)=O + [H] | 421.2
C-H: [CH2]S(=O)(=O)CC(C)CC(=O)OC + [H] | 437.5

**Fc1ccccc1C1CC1**

C-F: [F] + [c]1ccccc1C1CC1 | 523.4
C-C: Fc1[c]cccc1 + [CH]1CC1 | 477.4
C-H: Fc1[c]cccc1C1CC1 + [H] | 478.8
C-H: Fc1c[c]ccc1C1CC1 + [H] | 472.0
C-H: Fc1cc[c]cc1C1CC1 + [H] | 472.1
C-H: Fc1ccc[c]c1C1CC1 + [H] | 467.5
C-H: Fc1ccccc1[C]1CC1 + [H] | 407.9
C-H: Fc1ccccc1C1[CH]C1 + [H] | 451.1

**CC(=O)OC1CCC(=O)C(OC(C)=O)C1**

C-C: [CH3] + CC(=O)OC1CC(O[C]=O)CCC1=O | 396.2
C-O: C[C]=O + CC(=O)OC1CC([O])CCC1=O | 425.1
C-O: CC([O])=O + CC(=O)OC1C[CH]CCC1=O | 377.3
C-O: CC(=O)OC1C[CH]C(=O)CC1 + CC([O])=O | 338.1
C-O: CC(=O)OC1CCC(=O)C([O])C1 + C[C]=O | 417.0
C-C: CC(=O)OC1CCC(=O)C(O[C]=O)C1 + [CH3] | 400.9
C-H: [CH2]C(=O)OC1CCC(=O)C(OC(C)=O)C1 + [H] | 412.4
C-H: CC(=O)O[C]1CCC(=O)C(OC(C)=O)C1 + [H] | 419.0
C-H: CC(=O)OC1[CH]CC(=O)C(OC(C)=O)C1 + [H] | 419.5
C-H: CC(=O)OC1C[CH]C(=O)C(OC(C)=O)C1 + [H] | 390.7
C-H: CC(=O)O[C]1CC(OC(C)=O)CCC1=O + [H] | 377.2
C-H: [CH2]C(=O)OC1CC(OC(C)=O)CCC1=O + [H] | 413.5
C-H: CC(=O)OC1[CH]C(OC(C)=O)C(=O)CC1 + [H] | 421.1

**CC(C)(C)c1c[nH]c(O)n1**

C-C: [CH3] + C[C](C)c1c[nH]c(O)n1 | 319.8
C-C: C[C](C)C + Oc1n[c]c[nH]1 | 449.8
C-O: CC(C)(C)c1c[nH][c]n1 + [OH] | 497.6
C-H: [CH2]C(C)(C)c1c[nH]c(O)n1 + [H] | 429.7
C-H: CC(C)(C)c1[c][nH]c(O)n1 + [H] | 504.3
N-H: CC(C)(C)C1=C[N]C(O)=N1 + [H] | 359.7
O-H: CC(C)(C)c1c[nH]c([O])n1 + [H] | 321.4

**CC(C)C=CO**

C-C: [CH3] + C[CH]C=CO | 310.3
C-C: C[CH]C + [CH]=CO | 417.8
C-O: [CH]=CC(C)C + [OH] | 454.6
C-H: [CH2]C(C)C=CO + [H] | 426.0
C-H: C[C](C)C=CO + [H] | 348.8
C-H: CC(C)[C]=CO + [H] | 460.5
C-H: CC(C)C=[C]O + [H] | 457.0
O-H: CC(C)C=C[O] + [H] | 343.1